Conformers (calculated, isolated molecules, atoms numbered as in the SMILES, hydrogens last, ±0.4 kJ/mol):

CS/N=C\C=C\c1ccc(C)cc1:

conformer: shape, energy above the lowest (kJ/mol)
1: C1-S2-N3-C4 -180°; N3-C4-C5-C6 180°; C5-C6-C7-C8 1°, 0.00
2: C1-S2-N3-C4 180°; N3-C4-C5-C6 179°; C5-C6-C7-C8 180°, 0.23
3: C1-S2-N3-C4 -178°; N3-C4-C5-C6 -3°; C5-C6-C7-C8 176°, 11.08
4: C1-S2-N3-C4 -176°; N3-C4-C5-C6 -7°; C5-C6-C7-C8 -12°, 11.19

CS/N=C/C=C/c1cccs1:

1: C1-S2-N3-C4 180°; N3-C4-C5-C6 180°; C5-C6-C7-C8 180°, 0.00
2: C1-S2-N3-C4 180°; N3-C4-C5-C6 -180°; C5-C6-C7-C8 0°, 4.12
3: C1-S2-N3-C4 -179°; N3-C4-C5-C6 0°; C5-C6-C7-C8 180°, 10.67
4: C1-S2-N3-C4 -180°; N3-C4-C5-C6 -1°; C5-C6-C7-C8 0°, 15.52

CS/N=C\C=C\c1cccs1:

1: C1-S2-N3-C4 -180°; N3-C4-C5-C6 -180°; C5-C6-C7-C8 -180°, 0.00
2: C1-S2-N3-C4 180°; N3-C4-C5-C6 -180°; C5-C6-C7-C8 0°, 4.10
3: C1-S2-N3-C4 -179°; N3-C4-C5-C6 0°; C5-C6-C7-C8 -179°, 9.36

C[Si](C)(C)/C=C\C=N\C1CC1:

1: C1-Si2-C5-C6 -58°; C5-C6-C7-N8 179°; C7-N8-C9-C10 -146°, 0.00
2: C1-Si2-C5-C6 -59°; C5-C6-C7-N8 -9°; C7-N8-C9-C10 -149°, 5.67
3: C1-Si2-C5-C6 62°; C5-C6-C7-N8 180°; C7-N8-C9-C10 36°, 12.91